Geometry, calculated (gas phase, Å, at the energy minimum)

**CS(=O)(=O)[C@@H]1CC[C@@H](Cc2ccccc2)C1, C13H18O2S**

34
C13H18O2S
H 1.4166 0.8623 -2.7374
H -0.7886 5.0598 -1.3551
H -1.4568 0.7324 -0.0732
O 1.1810 -4.0659 1.9055
C 0.2657 3.3073 -0.7069
H -2.1710 -1.0599 1.8145
C -0.8247 0.2653 0.6797
H -0.7121 4.4372 -3.7501
C -1.3374 -1.1068 1.1167
H -0.1477 -1.8528 2.8168
C 0.8906 2.1182 -1.0777
O 0.0767 -3.5056 -0.2446
C -0.1012 -1.7975 1.7298
H -1.3319 -5.3019 1.4337
H -0.7668 0.9429 1.5374
H 2.4612 0.8639 -0.3472
C -0.3092 4.1407 -1.6619
H 0.5009 -0.5952 -0.7576
C 1.1269 -0.9852 1.2554
H 0.2301 3.5835 0.3394
S 0.0797 -3.4844 1.1922
C 1.4633 1.1878 -0.0427
C 0.5857 -0.0394 0.1812
H 1.9370 -1.6200 0.8995
H 1.5743 1.7204 0.9057
C -0.2662 3.7925 -3.0063
H -1.6610 -1.6594 0.2331
H -1.4496 -4.2053 2.8367
C -1.4042 -4.2649 1.7527
H -2.2624 -3.7870 1.2893
C 0.3583 2.6091 -3.3895
H 0.4000 2.3329 -4.4337
H 1.5116 -0.4060 2.0966
C 0.9314 1.7810 -2.4319

Rotational constants (GHz): 1.359, 0.196, 0.194

**CS(=O)(=O)[C@@H]1CC[C@@H](S(C)(=O)=O)C1, C7H14O4S2**

27
C7H14O4S2
H 0.3443 1.6608 0.7912
H -1.5224 2.6284 1.7300
H -0.6195 -0.2870 -2.3475
H 4.1495 -2.0443 -0.2218
H 0.8408 1.5138 -0.8882
S 2.5165 -0.4213 -0.4056
H 3.0675 -2.0564 1.1972
O 3.2496 0.5862 0.3070
H -2.0219 -0.9845 -1.5283
H -1.5289 1.6178 -1.2067
H -2.8988 2.9089 0.6088
H -0.6192 -1.9751 0.1726
C -1.1482 0.7989 -0.5966
C -0.0815 -1.3814 -0.5624
S -2.3188 0.6260 0.7440
O -1.7193 -0.1866 1.7688
O -3.5830 0.2448 0.1842
C 0.8354 -0.3845 0.1761
O 2.4959 -0.3973 -1.8427
H -3.1780 2.1820 2.2140
C -2.4847 2.2665 1.3804
C 0.2759 1.0292 -0.0905
H 0.4754 -2.0531 -1.2126
H 2.5333 -2.7869 -0.3549
C -1.0523 -0.5164 -1.3739
H 0.8764 -0.5893 1.2439
C 3.1160 -1.9994 0.1134

Rotational constants (GHz): 1.531, 0.351, 0.337

**CS(=O)(=O)[C@@H]1CC[C@H](S(C)(=O)=O)C1, C7H14O4S2**

27
C7H14O4S2
H -1.5360 0.9007 -0.5792
H 1.5287 -0.0008 1.6527
H 0.2091 1.9200 1.6977
C -1.3729 1.0923 0.4804
O -1.6650 -2.9267 -0.1111
C 0.9169 -3.0979 -0.3244
H 0.7758 0.8102 -2.0443
C -1.6108 -0.1939 1.2687
C 0.8077 0.0136 0.8399
H -2.0143 1.9131 0.7895
H 1.8057 -2.4746 -0.3683
O 2.2942 2.4248 -0.1603
H -0.1333 -1.6858 1.8989
H -0.4990 2.0467 -2.2461
H 0.8524 -3.7222 -1.2126
H -2.5005 -0.7396 0.9613
S 0.8778 2.5098 -0.3835
H -1.7053 0.0284 2.3320
C -0.3224 -1.0112 1.0646
H 0.9025 -3.7115 0.5716
H 1.3590 -0.1940 -0.0763
O -0.4846 -1.2771 -1.5421
C 0.5422 1.8703 -1.9967
H 1.1925 2.4379 -2.6583
C 0.1036 1.3807 0.7536
S -0.5300 -2.0842 -0.3505
O 0.2060 3.7708 -0.2571

Rotational constants (GHz): 1.344, 0.389, 0.365

**CS[C@@H]1CC[C@@H](C(F)(F)F)C1, C7H11F3S**

22
C7H11F3S
F 1.9967 1.9366 -1.4135
C -0.1826 0.8458 0.2230
C 2.2471 1.2866 -0.2651
C -1.1348 -0.2018 -0.3502
C -0.3758 -0.6934 -1.5825
H -1.7097 -0.0927 2.6201
H -0.7639 -1.6325 -1.9725
S -1.3883 -1.6141 0.7604
C 1.2164 0.2349 0.0312
H 1.2925 -1.7919 -0.7334
H -3.2044 -0.3280 1.6790
H -0.2751 1.7570 -0.3722
H 1.5451 -0.2552 0.9455
C 1.0822 -0.7958 -1.1153
F 3.4746 0.7620 -0.3770
H -2.6239 -1.5985 2.7664
C -2.3166 -0.8144 2.0787
H -2.1120 0.2136 -0.5953
H -0.4683 0.0618 -2.3645
H 1.7837 -0.6005 -1.9236
H -0.3850 1.1063 1.2588
F 2.3022 2.2142 0.7016

Rotational constants (GHz): 1.909, 0.526, 0.483

**CS[C@@H]1CC[C@H](C=O)C1, C7H12OS**

21
C7H12OS
H 0.1331 1.5063 -2.7522
C -0.8936 0.7580 0.3008
H -0.7327 -0.0440 -2.5262
C -0.8720 -0.6411 0.9265
H 1.0535 1.3322 2.1449
C -0.9717 -1.7076 -0.1467
H 0.7304 0.0306 -3.5243
C 0.4457 -0.7163 1.7259
C 0.2408 0.4293 -2.6391
S 1.3147 0.0482 -1.2473
H 0.7804 2.1080 -0.1349
H -1.5091 0.7932 -0.5953
H -1.2869 1.4878 1.0115
H -1.7431 -0.7965 1.5670
H 1.0139 -1.6000 1.4317
O -1.7516 -1.6544 -1.0683
H 2.2922 0.4144 1.2945
C 0.5851 1.0567 0.0734
H 0.2654 -0.7923 2.7959
C 1.2179 0.5726 1.3793
H -0.3124 -2.5850 -0.0171

Rotational constants (GHz): 1.652, 1.532, 1.011